# Bond dissociation enthalpies, calculated (gas phase, 298.15 K, machine-learned potential, ±2 kJ/mol)

## CC(=O)OC(=O)CCN

| bond | radicals formed | bond dissociation enthalpy (kJ/mol) |
| --- | --- | --- |
| C-C | [CH2]C(=O)OC(C)=O + [CH2]N | 332 |
| C-N | [CH2]CC(=O)OC(C)=O + amino radical, [NH2] | 364 |
| C-O | CC([O])=O + NCC[C]=O | 376 |
| C-O | acetyl radical, C[C]=O + NCCC([O])=O | 378 |
| C-C | methyl radical, [CH3] + NCCC(=O)O[C]=O | 379 |
| C-C | CC(=O)O[C]=O + [CH2]CN | 383 |
| C-H | CC(=O)OC(=O)C[CH]N + hydrogen atom, [H] | 384 |
| C-H | CC(=O)OC(=O)[CH]CN + hydrogen atom, [H] | 402 |
| C-H | [CH2]C(=O)OC(=O)CCN + hydrogen atom, [H] | 415 |
| N-H | CC(=O)OC(=O)CC[NH] + hydrogen atom, [H] | 422 |

## CC(=O)OC(=O)CCc1ccccc1

| bond | radicals formed | bond dissociation enthalpy (kJ/mol) |
| --- | --- | --- |
| C-C | [CH2]C(=O)OC(C)=O + benzyl radical, [CH2]c1ccccc1 | 310 |
| C-H | CC(=O)OC(=O)C[CH]c1ccccc1 + hydrogen atom, [H] | 371 |
| C-O | CC([O])=O + O=[C]CCc1ccccc1 | 376 |
| C-O | acetyl radical, C[C]=O + [O]C(=O)CCc1ccccc1 | 378 |
| C-C | CC(=O)O[C]=O + [CH2]Cc1ccccc1 | 381 |
| C-C | methyl radical, [CH3] + O=[C]OC(=O)CCc1ccccc1 | 382 |
| C-H | CC(=O)OC(=O)[CH]Cc1ccccc1 + hydrogen atom, [H] | 397 |
| C-H | [CH2]C(=O)OC(=O)CCc1ccccc1 + hydrogen atom, [H] | 409 |
| C-C | [CH2]CC(=O)OC(C)=O + phenyl radical, [c]1ccccc1 | 434 |
| C-H | CC(=O)OC(=O)CCc1[c]cccc1 + hydrogen atom, [H] | 470 |
| C-H | CC(=O)OC(=O)CCc1c[c]ccc1 + hydrogen atom, [H] | 472 |
| C-H | CC(=O)OC(=O)CCc1cc[c]cc1 + hydrogen atom, [H] | 473 |

## CC(=O)OC(=O)CCl

| bond | radicals formed | bond dissociation enthalpy (kJ/mol) |
| --- | --- | --- |
| C-Cl | [CH2]C(=O)OC(C)=O + chlorine atom, [Cl] | 319 |
| C-C | CC(=O)O[C]=O + [CH2]Cl | 354 |
| C-O | CC([O])=O + O=[C]CCl | 370 |
| C-O | acetyl radical, C[C]=O + [O]C(=O)CCl | 381 |
| C-H | CC(=O)OC(=O)[CH]Cl + hydrogen atom, [H] | 382 |
| C-C | methyl radical, [CH3] + O=[C]OC(=O)CCl | 388 |
| C-H | [CH2]C(=O)OC(=O)CCl + hydrogen atom, [H] | 413 |